Bond dissociation enthalpies of CC(C)c1cc([SiH3])no1, computed (gas phase, 298.15 K, ±2 kJ/mol)

{"bond": "C-C", "radicals_formed": "[CH3] (methyl radical) + C[CH]c1cc([SiH3])no1", "bond_dissociation_enthalpy_kj_per_mol": 318.2}
{"bond": "C-H", "radicals_formed": "C[C](C)c1cc([SiH3])no1 + [H] (hydrogen atom)", "bond_dissociation_enthalpy_kj_per_mol": 352.5}
{"bond": "Si-H", "radicals_formed": "CC(C)c1cc([SiH2])no1 + [H] (hydrogen atom)", "bond_dissociation_enthalpy_kj_per_mol": 378.8}
{"bond": "C-Si", "radicals_formed": "CC(C)c1c[c]no1 + [SiH3]", "bond_dissociation_enthalpy_kj_per_mol": 429.6}
{"bond": "C-H", "radicals_formed": "[CH2]C(C)c1cc([SiH3])no1 + [H] (hydrogen atom)", "bond_dissociation_enthalpy_kj_per_mol": 430.4}
{"bond": "C-C", "radicals_formed": "C[CH]C (isopropyl radical) + [SiH3]c1c[c]on1", "bond_dissociation_enthalpy_kj_per_mol": 457.9}
{"bond": "C-H", "radicals_formed": "CC(C)c1[c]c([SiH3])no1 + [H] (hydrogen atom)", "bond_dissociation_enthalpy_kj_per_mol": 502.1}